## Conformers (computed, gas phase, atoms numbered as in the SMILES, hydrogens last, machine-learned potential, ±0.1 kcal/mol)

### C=C(Cl)/C=C\C(F)(F)F

conformer: shape | relative energy (kcal/mol)
- 1: C1-C2-C4-C5 50°; C4-C5-C6-F7 39° | 0.00
- 2: C1-C2-C4-C5 180°; C4-C5-C6-F7 62° | 1.34

13
C=C(Cl)/C=C\C(F)(F)F conformer 1, 0.00 kcal/mol
C 1.7413 0.7894 -0.0064
C 0.8556 0.6376 0.9744
Cl 1.3806 0.5250 2.6274
C -0.6042 0.6193 0.8290
C -1.3235 -0.1018 -0.0331
C -0.7942 -1.1126 -1.0028
F 0.1937 -1.8575 -0.5083
F -0.3349 -0.5420 -2.1295
F -1.7765 -1.9456 -1.3663
H 2.7998 0.8240 0.1980
H 1.4003 0.8839 -1.0261
H -1.1413 1.2677 1.5104
H -2.3968 0.0127 -0.0668

13
C=C(Cl)/C=C\C(F)(F)F conformer 2, 1.34 kcal/mol
C -1.7766 1.2133 -1.4173
C -1.1064 0.4297 -0.5637
Cl -1.9860 -0.6865 0.4160
C 0.3453 0.5170 -0.4638
C 1.2588 -0.1211 0.2788
C 1.0928 -1.1950 1.3132
F 0.5527 -2.3161 0.8291
F 2.3040 -1.5243 1.7884
F 0.3607 -0.8097 2.3613
H -2.8500 1.1615 -1.5055
H -1.2361 1.9162 -2.0338
H 0.7472 1.2602 -1.1424
H 2.2936 0.1548 0.1396

### C=C(Cl)/C=C/C(F)F

- 1: C1-C2-C4-C5 180°; C4-C5-C6-F7 122° | 0.00
- 2: C1-C2-C4-C5 36°; C4-C5-C6-F7 119° | 2.67

13
C=C(Cl)/C=C/C(F)F conformer 1, 0.00 kcal/mol
C 2.2131 1.4623 0.2832
C 1.0731 0.9083 0.7048
Cl 0.5518 1.1492 2.3389
C 0.2241 0.0903 -0.1492
C -0.9189 -0.4947 0.2139
C -1.7040 -1.3097 -0.7468
F -1.8570 -2.5757 -0.2728
F -2.9565 -0.7961 -0.8833
H 2.5315 1.3043 -0.7369
H 2.8270 2.0631 0.9345
H 0.5905 -0.0297 -1.1627
H -1.3217 -0.4011 1.2128
H -1.2530 -1.3707 -1.7364

13
C=C(Cl)/C=C/C(F)F conformer 2, 2.67 kcal/mol
C -1.8919 -1.0610 -0.9451
C -1.4205 -0.8412 0.2814
Cl -2.4028 -1.1780 1.6739
C -0.0873 -0.3265 0.6044
C 0.5491 0.5849 -0.1321
C 1.9159 1.0477 0.2183
F 2.7791 0.7679 -0.7962
F 1.9271 2.3986 0.3715
H -1.2526 -0.8883 -1.7980
H -2.8950 -1.4224 -1.1056
H 0.3744 -0.7146 1.5049
H 0.0995 1.0355 -1.0075
H 2.3050 0.5974 1.1302

### C=C(Cl)/C=C\[C@@H]1CO1

- 1: C1-C2-C4-C5 42°; C4-C5-C6-C7 -139° | 0.00
- 2: C1-C2-C4-C5 -48°; C4-C5-C6-C7 -166° | 0.51
- 3: C1-C2-C4-C5 -172°; C4-C5-C6-C7 -140° | 0.65
- 4: C1-C2-C4-C5 -171°; C4-C5-C6-C7 -134° | 0.66
- 5: C1-C2-C4-C5 -38°; C4-C5-C6-C7 -59° | 1.88

15
C=C(Cl)/C=C\[C@@H]1CO1 conformer 1, 0.00 kcal/mol
C -0.6905 -0.4763 1.9978
C -0.1741 0.7351 1.7888
Cl -0.6144 2.0518 2.8397
C 0.7911 1.1052 0.7526
C 0.7526 0.6942 -0.5213
C -0.2944 -0.1332 -1.1416
C 0.0604 -1.2017 -2.0838
O -0.4353 0.0452 -2.5584
H -0.3739 -1.3030 1.3795
H -1.3991 -0.6570 2.7906
H 1.5810 1.7758 1.0644
H 1.5359 1.0147 -1.1973
H -1.2344 -0.2196 -0.6110
H 1.1060 -1.3889 -2.2957
H -0.6109 -2.0423 -2.2044

15
C=C(Cl)/C=C\[C@@H]1CO1 conformer 2, 0.51 kcal/mol
C 2.2432 -0.0848 0.5453
C 1.8207 0.0965 -0.7048
Cl 2.7617 -0.5127 -2.0382
C 0.6168 0.8267 -1.1156
C -0.6042 0.6640 -0.5910
C -0.9716 -0.3315 0.4297
C -2.3789 -0.6173 0.7126
O -1.6193 0.1947 1.6048
H 3.1508 -0.6268 0.7604
H 1.6751 0.3361 1.3620
H 0.7543 1.5408 -1.9177
H -1.4069 1.3000 -0.9439
H -0.2445 -1.1035 0.6423
H -3.1447 -0.0912 0.1561
H -2.6525 -1.5910 1.0980

15
C=C(Cl)/C=C\[C@@H]1CO1 conformer 3, 0.65 kcal/mol
C -2.8053 1.3669 -0.1528
C -1.7343 0.5661 -0.1694
Cl -1.9557 -1.0863 -0.6605
C -0.4118 1.0264 0.2344
C 0.7970 0.4467 0.1706
C 1.2147 -0.8567 -0.3764
C 2.2156 -1.6486 0.3493
O 2.5921 -0.8882 -0.7918
H -3.7804 1.0132 -0.4462
H -2.6936 2.3955 0.1568
H -0.4443 2.0228 0.6592
H 1.6302 1.0202 0.5613
H 0.5495 -1.3792 -1.0438
H 2.5944 -1.2762 1.2932
H 2.2318 -2.7226 0.2162

15
C=C(Cl)/C=C\[C@@H]1CO1 conformer 4, 0.66 kcal/mol
C 1.8760 -2.0738 -1.3499
C 0.9006 -1.2602 -0.9320
Cl -0.6554 -1.3798 -1.6971
C 1.1089 -0.2581 0.1056
C 0.2441 0.5242 0.7688
C -1.2285 0.5912 0.7095
C -1.8883 1.8992 0.6193
O -1.8201 1.2126 1.8637
H 1.7129 -2.7997 -2.1301
H 2.8527 -2.0072 -0.8935
H 2.1558 -0.1473 0.3616
H 0.6648 1.2175 1.4882
H -1.7722 -0.2699 0.3555
H -1.2770 2.7909 0.5527
H -2.8745 1.9603 0.1776

### C=C(Cl)/C=C\CCO

- 1: C1-C2-C4-C5 -48°; C4-C5-C6-C7 114°; C5-C6-C7-O8 -67°; C6-C7-O8-H17 177° | 0.00
- 2: C1-C2-C4-C5 53°; C4-C5-C6-C7 113°; C5-C6-C7-O8 -67°; C6-C7-O8-H17 52° | 0.19
- 3: C1-C2-C4-C5 -43°; C4-C5-C6-C7 -138°; C5-C6-C7-O8 -64°; C6-C7-O8-H17 176° | 0.43
- 4: C1-C2-C4-C5 43°; C4-C5-C6-C7 139°; C5-C6-C7-O8 61°; C6-C7-O8-H17 68° | 0.78
- 5: C1-C2-C4-C5 50°; C4-C5-C6-C7 -113°; C5-C6-C7-O8 -61°; C6-C7-O8-H17 178° | 0.81

17
C=C(Cl)/C=C\CCO conformer 1, 0.00 kcal/mol
C -1.8152 0.0440 1.2682
C -2.0324 -0.5154 0.0793
Cl -3.6592 -0.6008 -0.5521
C -1.0362 -1.1371 -0.7990
C 0.1451 -0.6119 -1.1433
C 0.6929 0.7265 -0.7625
C 1.9193 0.6285 0.1264
O 1.5202 0.0763 1.3743
H -0.8123 0.0566 1.6693
H -2.6264 0.4688 1.8391
H -1.3219 -2.0956 -1.2142
H 0.7767 -1.2099 -1.7917
H 0.9931 1.2526 -1.6724
H -0.0628 1.3303 -0.2633
H 2.6746 -0.0046 -0.3486
H 2.3460 1.6246 0.2684
H 2.2984 -0.0330 1.9222

17
C=C(Cl)/C=C\CCO conformer 2, 0.19 kcal/mol
C -1.2628 -2.1638 -0.4100
C -1.7154 -0.9150 -0.3253
Cl -2.8676 -0.3304 -1.4952
C -1.3748 0.0783 0.7004
C -0.1359 0.4481 1.0486
C 1.1537 0.0212 0.4234
C 1.8153 1.2063 -0.2722
O 1.0657 1.6526 -1.3859
H -0.5776 -2.5304 0.3396
H -1.5752 -2.8233 -1.2043
H -2.2203 0.5550 1.1817
H -0.0508 1.1987 1.8284
H 0.9968 -0.7703 -0.3062
H 1.8304 -0.3551 1.1945
H 2.7871 0.9136 -0.6635
H 1.9713 2.0208 0.4436
H 0.1600 1.7937 -1.0977

17
C=C(Cl)/C=C\CCO conformer 3, 0.43 kcal/mol
C 1.4612 -2.2218 0.1313
C 1.7378 -1.2651 -0.7547
Cl 2.3929 -1.7085 -2.3098
C 1.5829 0.1800 -0.5749
C 0.5384 0.7918 -0.0016
C -0.7058 0.1515 0.5270
C -1.9441 0.9503 0.1697
O -1.8434 2.2163 0.8088
H 1.1017 -1.9500 1.1120
H 1.6118 -3.2641 -0.1009
H 2.3883 0.7840 -0.9733
H 0.5728 1.8716 0.0744
H -0.6558 0.0834 1.6174
H -0.8100 -0.8631 0.1427
H -2.8344 0.4173 0.5123
H -2.0092 1.0694 -0.9155
H -2.5851 2.7570 0.5352

17
C=C(Cl)/C=C\CCO conformer 4, 0.78 kcal/mol
C 1.3344 0.6325 2.1657
C 0.6392 1.5603 1.5080
Cl -0.0810 2.8756 2.3988
C 0.4128 1.6392 0.0631
C 0.1068 0.6116 -0.7395
C -0.1274 -0.8099 -0.3387
C -1.2981 -1.4213 -1.0968
O -1.0866 -1.4460 -2.5002
H 1.8226 -0.1573 1.6152
H 1.4407 0.6656 3.2386
H 0.4772 2.6331 -0.3610
H -0.0215 0.8235 -1.7943
H 0.7661 -1.4100 -0.5444
H -0.3127 -0.8827 0.7340
H -1.4996 -2.4264 -0.7179
H -2.1941 -0.8217 -0.9461
H -0.3790 -2.0661 -2.6845

### C=C(Cl)/C=C/CN

- 1: C1-C2-C4-C5 -180°; C4-C5-C6-N7 7°; C5-C6-N7-H14 69° | 0.00
- 2: C1-C2-C4-C5 -180°; C4-C5-C6-N7 0°; C5-C6-N7-H14 -59° | 0.10
- 3: C1-C2-C4-C5 -180°; C4-C5-C6-N7 -124°; C5-C6-N7-H14 66° | 0.32
- 4: C1-C2-C4-C5 179°; C4-C5-C6-N7 121°; C5-C6-N7-H14 58° | 1.69
- 5: C1-C2-C4-C5 38°; C4-C5-C6-N7 0°; C5-C6-N7-H14 -59° | 2.67

15
C=C(Cl)/C=C/CN conformer 1, 0.00 kcal/mol
C 2.1647 -0.9373 1.8208
C 0.9328 -1.0954 1.3284
Cl -0.0037 -2.4700 1.8363
C 0.3162 -0.1779 0.3818
C -0.9135 -0.2937 -0.1281
C -1.5118 0.6659 -1.1086
N -0.5498 1.6549 -1.5785
H 2.5903 -1.6370 2.5217
H 2.7500 -0.0844 1.5098
H 0.9318 0.6668 0.0989
H -1.5372 -1.1283 0.1669
H -1.9711 0.0822 -1.9160
H -2.3303 1.1987 -0.6185
H 0.1457 1.2101 -2.1638
H -1.0143 2.3454 -2.1510

15
C=C(Cl)/C=C/CN conformer 2, 0.10 kcal/mol
C 2.1544 -0.9145 1.7304
C 1.4039 0.0911 1.2720
Cl 1.6942 1.6969 1.8682
C 0.3417 -0.0760 0.2900
C -0.4323 0.8951 -0.2022
C -1.5230 0.6965 -1.2167
N -1.7647 -0.6495 -1.7044
H 2.9346 -0.7564 2.4573
H 1.9775 -1.9147 1.3622
H 0.2046 -1.0991 -0.0407
H -0.2807 1.9124 0.1399
H -2.4565 1.0776 -0.7965
H -1.3117 1.3357 -2.0769
H -0.9339 -1.0270 -2.1401
H -2.0079 -1.2680 -0.9423

15
C=C(Cl)/C=C/CN conformer 3, 0.32 kcal/mol
C 1.2765 2.2380 -1.7528
C 0.3342 1.3341 -1.4699
Cl -0.8719 0.9684 -2.6637
C 0.2563 0.6212 -0.2027
C -0.6594 -0.2924 0.1345
C -0.6754 -0.9848 1.4579
N -0.6470 -2.4326 1.2524
H 1.3092 2.7477 -2.7021
H 2.0278 2.4658 -1.0104
H 1.0315 0.8909 0.5068
H -1.4274 -0.5809 -0.5719
H 0.1436 -0.6036 2.0782
H -1.6088 -0.7484 1.9726
H 0.2332 -2.7051 0.8356
H -0.7225 -2.9184 2.1354

15
C=C(Cl)/C=C/CN conformer 4, 1.69 kcal/mol
C 2.2105 2.1457 0.6722
C 1.2038 1.6281 -0.0372
Cl 0.4989 2.5710 -1.3145
C 0.6485 0.3028 0.1980
C -0.3626 -0.2573 -0.4714
C -0.8845 -1.6288 -0.1908
N -2.3024 -1.5624 0.1762
H 2.5966 3.1326 0.4749
H 2.6496 1.5609 1.4673
H 1.1273 -0.2436 1.0031
H -0.8432 0.2989 -1.2685
H -0.6993 -2.2600 -1.0691
H -0.3358 -2.0645 0.6439
H -2.8310 -1.1275 -0.5692
H -2.6764 -2.4959 0.2851

### C=C(Cl)/C=C/Cl

conformer: shape; relative energy (kcal/mol)
- 1: C1-C2-C4-C5 -180°; 0.00
- 2: C1-C2-C4-C5 -41°; 2.79

10
C=C(Cl)/C=C/Cl conformer 1, 0.00 kcal/mol
C -0.7121 1.4382 -1.0311
C -0.2283 0.2369 -0.7032
Cl -0.0586 -0.9787 -1.9301
C 0.1734 -0.1211 0.6472
C 0.6630 -1.3109 1.0001
Cl 1.1184 -1.6600 2.6203
H -0.8170 2.1919 -0.2646
H -1.0011 1.6757 -2.0419
H 0.0547 0.6544 1.3926
H 0.8077 -2.1264 0.3106

10
C=C(Cl)/C=C/Cl conformer 2, 2.79 kcal/mol
C -1.1234 0.5170 1.0864
C -0.7633 -0.4725 0.2694
Cl -1.8936 -1.7326 -0.1271
C 0.5483 -0.6301 -0.3613
C 1.2070 0.4143 -0.8616
Cl 2.7725 0.2699 -1.5576
H -2.1227 0.5807 1.4862
H -0.3958 1.2629 1.3694
H 0.9631 -1.6263 -0.4300
H 0.8078 1.4167 -0.8737